Calculated binding of pairs of molecules (isolated molecules, best geometry found, against the relaxed molecules far apart, ±0.4 kJ/mol)

pair                                       energy gained on contact (kJ/mol)  closest contact
C[S@@](=O)C=C=O with C=C (ethylene)        14.4                               O···H 2.47 Å
BrC[C@@H]1CO1 with CNC (dimethylamine)     18.2                               H···N 2.45 Å
NCCC(N)=O with ClC(Cl)Cl (chloroform)      19.1                               N···H 2.17 Å
C=C/C=C/CN with CN (methylamine)           21.7                               H···N 2.24 Å
O=C=CCO with C1CO1 (ethylene oxide)        29.6                               H···O 1.91 Å
O=C(O)[C@@H]1CN1 with c1ccncc1 (pyridine)  49.3                               H···N 1.71 Å

16
C[S@@](=O)C=C=O and C=C, energy gained on contact 14.4 kJ/mol
C 1.286 -0.348 1.743
S -0.045 0.858 1.811
O 0.366 1.956 0.913
C -1.235 -0.156 0.981
C -2.452 -0.188 1.484
O -3.505 -0.213 1.959
H 1.010 -1.218 2.334
H 2.165 0.139 2.158
H 1.457 -0.616 0.702
H -1.013 -0.620 0.030
C 0.893 0.249 -2.047
C -0.236 -0.119 -2.652
H 1.829 -0.243 -2.273
H 0.908 1.050 -1.319
H -1.171 0.383 -2.441
H -0.257 -0.915 -3.382

20
BrC[C@@H]1CO1 and CNC, energy gained on contact 18.2 kJ/mol
Br 2.740 -2.065 -0.928
C 0.881 -2.311 -1.456
C 0.032 -1.226 -0.893
C -1.133 -0.748 -1.639
O 0.075 0.015 -1.599
H 0.869 -2.300 -2.541
H 0.591 -3.287 -1.079
H 0.018 -1.109 0.185
H -1.963 -0.321 -1.092
H -1.363 -1.181 -2.605
C -1.152 1.874 1.013
N -0.349 0.832 1.637
C 1.075 1.110 1.503
H -2.209 1.673 1.175
H -0.957 1.868 -0.059
H -0.926 2.880 1.391
H -0.584 0.780 2.620
H 1.651 0.350 2.029
H 1.360 2.097 1.890
H 1.344 1.070 0.448

19
NCCC(N)=O and ClC(Cl)Cl, energy gained on contact 19.1 kJ/mol
N 1.952 0.516 -0.064
C 0.691 1.043 -0.597
C -0.375 1.010 0.491
C -1.708 1.443 -0.079
N -2.618 0.446 -0.240
O -1.935 2.597 -0.387
H 2.272 1.101 0.698
H 2.672 0.557 -0.774
H 0.768 2.062 -0.981
H 0.386 0.400 -1.424
H -0.112 1.713 1.282
H -0.433 0.013 0.927
H -3.479 0.664 -0.708
H -2.368 -0.513 -0.092
Cl -0.359 -2.526 -0.838
C 0.918 -2.512 0.389
Cl 2.092 -3.777 0.066
Cl 0.220 -2.693 1.996
H 1.415 -1.544 0.336